Conformers (computed, isolated molecules, atoms numbered as in the SMILES, hydrogens last, ±0.1 kcal/mol):

**OB(O)/C=C(/O)CC1CCC1**

conformer	shape	energy above the lowest (kcal/mol)
1	H12-O1-B2-O3 -1°; O1-B2-O3-H13 180°; O1-B2-C4-C5 -3°; C4-C5-O6-H15 -1°; C4-C5-C7-C8 109°	0.00
2	H12-O1-B2-O3 179°; O1-B2-O3-H13 -1°; O1-B2-C4-C5 176°; C4-C5-O6-H15 -2°; C4-C5-C7-C8 92°	0.06
3	H12-O1-B2-O3 -2°; O1-B2-O3-H13 0°; O1-B2-C4-C5 -5°; C4-C5-O6-H15 179°; C4-C5-C7-C8 111°	4.52
4	H12-O1-B2-O3 -1°; O1-B2-O3-H13 0°; O1-B2-C4-C5 -2°; C4-C5-O6-H15 180°; C4-C5-C7-C8 96°	4.78

**CN(C)C=C=Cc1ccccc1**

conformer	shape	energy above the lowest (kcal/mol)
1	C1-N2-C4-C5 7°; C5-C6-C7-C8 -3°	0.00
2	C1-N2-C4-C5 141°; C5-C6-C7-C8 -179°	0.16